Calculated conformers (isolated molecules, atoms numbered as in the SMILES, hydrogens last, machine-learned potential, ±0.4 kJ/mol)

C=CC[C@@H]1C[C@@H]1/C=C/[N+](=O)[O-]:

conformer	shape	relative energy (kJ/mol)
1	C1-C2-C3-C4 -5°; C2-C3-C4-C5 150°; C5-C6-C7-C8 145°; C7-C8-N9-O10 1°	0.0
2	C1-C2-C3-C4 -3°; C2-C3-C4-C5 151°; C5-C6-C7-C8 8°; C7-C8-N9-O10 -1°	4.8
3	C1-C2-C3-C4 117°; C2-C3-C4-C5 151°; C5-C6-C7-C8 6°; C7-C8-N9-O10 -178°	5.9
4	C1-C2-C3-C4 -119°; C2-C3-C4-C5 -82°; C5-C6-C7-C8 12°; C7-C8-N9-O10 -179°	7.3
5	C1-C2-C3-C4 4°; C2-C3-C4-C5 -82°; C5-C6-C7-C8 12°; C7-C8-N9-O10 0°	7.7

C=CC[C@@H]1C[C@@H]1/C=C\[N+](=O)[O-]:

conformer	shape	relative energy (kJ/mol)
1	C1-C2-C3-C4 -6°; C2-C3-C4-C5 150°; C5-C6-C7-C8 162°; C7-C8-N9-O10 -171°	0.0
2	C1-C2-C3-C4 118°; C2-C3-C4-C5 149°; C5-C6-C7-C8 150°; C7-C8-N9-O10 -176°	2.0
3	C1-C2-C3-C4 -120°; C2-C3-C4-C5 -86°; C5-C6-C7-C8 151°; C7-C8-N9-O10 -179°	3.3
4	C1-C2-C3-C4 119°; C2-C3-C4-C5 -88°; C5-C6-C7-C8 152°; C7-C8-N9-O10 -180°	4.2

C=CC[C@@H]1C[C@H]1/C=C/[N+](=O)[O-]:

conformer	shape	relative energy (kJ/mol)
1	C1-C2-C3-C4 -5°; C2-C3-C4-C5 150°; C5-C6-C7-C8 -150°; C7-C8-N9-O10 -179°	0.0
2	C1-C2-C3-C4 -2°; C2-C3-C4-C5 153°; C5-C6-C7-C8 36°; C7-C8-N9-O10 0°	7.4
3	C1-C2-C3-C4 120°; C2-C3-C4-C5 153°; C5-C6-C7-C8 79°; C7-C8-N9-O10 1°	8.9
4	C1-C2-C3-C4 4°; C2-C3-C4-C5 -83°; C5-C6-C7-C8 31°; C7-C8-N9-O10 1°	9.4
5	C1-C2-C3-C4 -108°; C2-C3-C4-C5 41°; C5-C6-C7-C8 1°; C7-C8-N9-O10 180°	11.1

C=CC[C@@H]1C[C@H]1/C=C\[N+](=O)[O-]:

conformer	shape	relative energy (kJ/mol)
1	C1-C2-C3-C4 119°; C2-C3-C4-C5 149°; C5-C6-C7-C8 -155°; C7-C8-N9-O10 -8°	0.0
2	C1-C2-C3-C4 -5°; C2-C3-C4-C5 152°; C5-C6-C7-C8 -151°; C7-C8-N9-O10 -176°	0.6
3	C1-C2-C3-C4 -119°; C2-C3-C4-C5 -84°; C5-C6-C7-C8 -148°; C7-C8-N9-O10 178°	1.1
4	C1-C2-C3-C4 4°; C2-C3-C4-C5 -85°; C5-C6-C7-C8 -148°; C7-C8-N9-O10 -2°	1.6
5	C1-C2-C3-C4 117°; C2-C3-C4-C5 -84°; C5-C6-C7-C8 -149°; C7-C8-N9-O10 178°	2.2

C=CC[C@@H]1C[C@@H]1/C=C/c1ccc(C#N)cc1:

conformer	shape	relative energy (kJ/mol)
1	C1-C2-C3-C4 -5°; C2-C3-C4-C5 152°; C5-C6-C7-C8 13°; C7-C8-C9-C10 -164°	0.0
2	C1-C2-C3-C4 120°; C2-C3-C4-C5 -86°; C5-C6-C7-C8 149°; C7-C8-C9-C10 -171°	1.5
3	C1-C2-C3-C4 3°; C2-C3-C4-C5 -82°; C5-C6-C7-C8 17°; C7-C8-C9-C10 -174°	3.8
4	C1-C2-C3-C4 118°; C2-C3-C4-C5 -80°; C5-C6-C7-C8 18°; C7-C8-C9-C10 14°	4.2
5	C1-C2-C3-C4 -1°; C2-C3-C4-C5 164°; C5-C6-C7-C8 -138°; C7-C8-C9-C10 16°	8.8

C=CC[C@@H]1C[C@H]1/C=C\c1ccc(C#N)cc1:

conformer	shape	relative energy (kJ/mol)
1	C1-C2-C3-C4 -2°; C2-C3-C4-C5 154°; C5-C6-C7-C8 -154°; C7-C8-C9-C10 142°	0.0
2	C1-C2-C3-C4 -120°; C2-C3-C4-C5 153°; C5-C6-C7-C8 -158°; C7-C8-C9-C10 143°	0.7
3	C1-C2-C3-C4 120°; C2-C3-C4-C5 154°; C5-C6-C7-C8 -153°; C7-C8-C9-C10 -40°	4.6
4	C1-C2-C3-C4 119°; C2-C3-C4-C5 -83°; C5-C6-C7-C8 -163°; C7-C8-C9-C10 -36°	5.7